## Conformers, calculated (isolated molecules, atoms numbered as in the SMILES, hydrogens last, machine-learned potential, ±0.1 kcal/mol)

### C[Si](C)(C)[C@H]1CCO[C@@H]1NC(=O)OC(=O)c1snc(F)c1Br

| conformer | shape | energy above the lowest (kcal/mol) |
| --- | --- | --- |
| 1 | C1-Si2-C5-C6 174°; O8-C9-N10-C11 127°; C9-N10-C11-O12 6°; N10-C11-O13-C14 1°; C11-O13-C14-O15 0°; hydrogen bond N10-H···O15 1.89 Å | 0.00 |
| 2 | C1-Si2-C5-C6 50°; O8-C9-N10-C11 133°; C9-N10-C11-O12 3°; N10-C11-O13-C14 138°; C11-O13-C14-O15 -23° | 1.63 |
| 3 | C1-Si2-C5-C6 50°; O8-C9-N10-C11 133°; C9-N10-C11-O12 1°; N10-C11-O13-C14 138°; C11-O13-C14-O15 -22° | 1.81 |
| 4 | C1-Si2-C5-C6 -175°; O8-C9-N10-C11 167°; C9-N10-C11-O12 5°; N10-C11-O13-C14 1°; C11-O13-C14-O15 1°; hydrogen bond N10-H···O15 1.92 Å | 1.82 |
| 5 | C1-Si2-C5-C6 51°; O8-C9-N10-C11 134°; C9-N10-C11-O12 1°; N10-C11-O13-C14 142°; C11-O13-C14-O15 -23° | 1.83 |

### C[Si](C)(C)[C@H]1CCOC[C@H](/N=C/[C@@H]2CCCCO2)C1

| conformer | shape | energy above the lowest (kcal/mol) |
| --- | --- | --- |
| 1 | C1-Si2-C5-C6 167°; C9-C10-N11-C12 117°; N11-C12-C13-C14 -22°; C12 on C13 equatorial | 0.00 |
| 2 | C1-Si2-C5-C6 167°; C9-C10-N11-C12 118°; N11-C12-C13-C14 -97°; C12 on C13 equatorial | 0.01 |
| 3 | C1-Si2-C5-C6 65°; C9-C10-N11-C12 123°; N11-C12-C13-C14 -90°; C12 on C13 equatorial | 0.46 |
| 4 | C1-Si2-C5-C6 65°; C9-C10-N11-C12 122°; N11-C12-C13-C14 -18°; C12 on C13 equatorial | 0.47 |
| 5 | C1-Si2-C5-C6 175°; C9-C10-N11-C12 117°; N11-C12-C13-C14 -85°; C12 on C13 equatorial | 1.45 |

### C[Si](C)(C)[C@H]1CCOC[C@H]1Nc1cc(C#N)c(COC(F)(F)F)s1

| conformer | shape | energy above the lowest (kcal/mol) |
| --- | --- | --- |
| 1 | C1-Si2-C5-C6 -42°; C9-C10-N11-C12 -73°; C10-N11-C12-C13 144°; C14-C17-C18-O19 -114°; C17-C18-O19-C20 -173°; Si2 on C5 equatorial; N11 on C10 axial | 0.00 |
| 2 | C1-Si2-C5-C6 -41°; C9-C10-N11-C12 -77°; C10-N11-C12-C13 -25°; C14-C17-C18-O19 109°; C17-C18-O19-C20 176°; Si2 on C5 equatorial; N11 on C10 axial | 0.09 |
| 3 | C1-Si2-C5-C6 80°; C9-C10-N11-C12 -80°; C10-N11-C12-C13 -26°; C14-C17-C18-O19 112°; C17-C18-O19-C20 169°; Si2 on C5 equatorial; N11 on C10 axial | 0.11 |
| 4 | C1-Si2-C5-C6 77°; C9-C10-N11-C12 -72°; C10-N11-C12-C13 140°; C14-C17-C18-O19 -118°; C17-C18-O19-C20 73°; Si2 on C5 equatorial; N11 on C10 axial | 0.37 |
| 5 | C1-Si2-C5-C6 -41°; C9-C10-N11-C12 -79°; C10-N11-C12-C13 -22°; C14-C17-C18-O19 -110°; C17-C18-O19-C20 -117°; Si2 on C5 equatorial; N11 on C10 axial | 0.40 |